Calculated vibrations (gas phase, harmonic):

CC(F)(F)[C@@]12CC[C@H](C(N)=O)C[C@H]1CCSC2, C12H19F2NOS:

Harmonic vibrations (cm^-1): 19, 62, 68, 105, 143, 162, 170, 235, 245, 253, 272, 285, 304, 321, 333, 343, 366, 384, 396, 419, 443, 464, 504, 522, 536, 562, 582, 612, 670, 689, 698, 729, 773, 787, 822, 831, 896, 899, 927, 941, 950, 980, 1001, 1008, 1020, 1057, 1085, 1105, 1109, 1121, 1134, 1153, 1171, 1190, 1196, 1217, 1221, 1226, 1244, 1271, 1293, 1296, 1320, 1327, 1347, 1358, 1374, 1383, 1396, 1411, 1412, 1421, 1434, 1465, 1473, 1488, 1490, 1494, 1498, 1505, 1508, 1627, 1756, 2975, 3020, 3026, 3033, 3040, 3044, 3044, 3067, 3069, 3093, 3100, 3104, 3109, 3132, 3133, 3154, 3164, 3604, 3743
Zero-point energy: 801 kJ/mol
Entropy at 298.15 K (vibrations below 60 cm^-1 counted as 60): 528.0 J/(mol K)
Rotational constants (GHz): 0.658, 0.352, 0.294

CC(F)(F)[C@@H]1C[C@@H](Br)[C@@H]2C[C@@H](NO)[C@@]2(S)[C@@H]1Br, C10H15Br2F2NOS:

Harmonic vibrations (cm^-1): 29, 50, 74, 88, 98, 131, 141, 158, 163, 168, 193, 199, 209, 227, 260, 270, 290, 326, 334, 354, 384, 416, 432, 470, 496, 519, 537, 598, 606, 618, 676, 691, 744, 820, 853, 869, 886, 912, 944, 954, 968, 991, 1001, 1026, 1045, 1063, 1088, 1101, 1123, 1148, 1166, 1189, 1202, 1206, 1222, 1245, 1252, 1254, 1270, 1275, 1312, 1320, 1327, 1339, 1345, 1378, 1389, 1397, 1420, 1436, 1473, 1486, 1489, 1496, 1499, 2703, 3036, 3067, 3070, 3071, 3074, 3084, 3116, 3117, 3127, 3153, 3155, 3181, 3483, 3827
Zero-point energy: 648 kJ/mol
Entropy at 298.15 K (vibrations below 60 cm^-1 counted as 60): 579.9 J/(mol K)
Rotational constants (GHz): 0.329, 0.218, 0.161